# Enthalpies of homolysis of CC(=O)c1cc(C(C)C)no1 (computed, isolated molecules, 298.15 K, from a machine-learned potential, ±0.02 eV)

bond: radicals formed | enthalpy of homolysis (eV)
C-C: [CH3] + CC(C)c1cc([C]=O)on1 | 3.844
C-C: C[C]=O + CC(C)c1c[c]on1 | 4.465
C-C: CC(=O)c1c[c]no1 + C[CH]C | 4.706
C-C: C[CH]c1cc(C(C)=O)on1 + [CH3] | 3.454
C-H: [CH2]C(=O)c1cc(C(C)C)no1 + [H] | 4.156
C-H: CC(=O)c1[c]c(C(C)C)no1 + [H] | 5.283
C-H: C[C](C)c1cc(C(C)=O)on1 + [H] | 3.813
C-H: [CH2]C(C)c1cc(C(C)=O)on1 + [H] | 4.434